Calculated positions (Å), relaxed molecules. Atoms in the order of the SMILES, hydrogens last

C[Si](C)(C)C1=CCC[C@H]1[SiH3]

Double bond: C5=C6

atom x y z
C1 -0.584 0.594 2.522
Si2 -0.910 -0.549 1.080
C3 -0.841 -2.330 1.636
C4 -2.607 -0.200 0.377
C5 0.418 -0.275 -0.206
C6 0.876 -1.221 -1.044
C7 1.925 -0.710 -1.996
C8 2.350 0.612 -1.339
C9 1.126 1.044 -0.493
Si10 0.010 2.232 -1.427
H11 -0.634 1.641 2.215
H12 0.404 0.417 2.950
H13 -1.323 0.446 3.311
H14 0.125 -2.567 2.084
H15 -0.999 -3.013 0.800
H16 -1.617 -2.532 2.377
H17 -2.703 0.831 0.038
H18 -2.817 -0.854 -0.471
H19 -3.375 -0.376 1.134
H20 0.514 -2.241 -1.074
H21 1.488 -0.546 -2.986
H22 2.758 -1.400 -2.125
H23 3.192 0.427 -0.671
H24 2.666 1.361 -2.066
H25 1.436 1.542 0.430
H26 0.738 3.480 -1.744
H27 -1.182 2.579 -0.625
H28 -0.435 1.607 -2.691

O=[N+]([O-])c1ccc(/N=C/C=C\CCl)cc1

Double bonds: O1=N2, N8=C9, C10=C11
Aromatic bonds: C4:C5, C4:C15, C5:C6, C6:C7, C7:C14, C14:C15

atom x y z
O1 -0.939 -5.437 0.121
N2 -1.012 -4.553 -0.721
O3 -1.541 -4.676 -1.816
C4 -0.425 -3.252 -0.391
C5 0.220 -3.097 0.829
C6 0.781 -1.868 1.131
C7 0.666 -0.800 0.237
N8 1.257 0.422 0.598
C9 0.592 1.496 0.388
C10 1.185 2.786 0.694
C11 0.580 3.974 0.549
C12 -0.813 4.197 0.076
Cl13 -0.791 4.991 -1.534
C14 0.025 -0.987 -0.991
C15 -0.523 -2.221 -1.311
H16 0.281 -3.930 1.510
H17 1.307 -1.713 2.061
H18 -0.421 1.459 -0.018
H19 2.201 2.745 1.061
H20 1.138 4.873 0.782
H21 -1.386 3.284 -0.033
H22 -1.347 4.875 0.736
H23 -0.017 -0.175 -1.703
H24 -1.015 -2.393 -2.255

CC(C)(C)/C=C/C=N

Double bonds: C5=C6, C7=N8

atom x y z
C1 1.084 1.003 -1.080
C2 -0.252 0.799 -0.378
C3 -1.376 0.751 -1.418
C4 -0.510 1.967 0.581
C5 -0.291 -0.476 0.416
C6 0.686 -1.380 0.545
C7 0.514 -2.583 1.349
N8 1.457 -3.439 1.464
H9 1.289 0.194 -1.781
H10 1.905 1.052 -0.364
H11 1.069 1.938 -1.641
H12 -1.221 -0.067 -2.120
H13 -2.346 0.612 -0.938
H14 -1.408 1.686 -1.980
H15 0.278 2.033 1.332
H16 -1.464 1.845 1.095
H17 -0.539 2.908 0.029
H18 -1.231 -0.664 0.933
H19 1.648 -1.267 0.063
H20 -0.458 -2.699 1.838
H21 1.164 -4.210 2.059

C=C(C)COP(=O)(O)O

Double bonds: C1=C2, P6=O7

atom x y z
C1 0.289 1.555 -1.290
C2 -0.627 0.851 -0.619
C3 -1.544 1.445 0.405
C4 -0.761 -0.626 -0.858
O5 -0.382 -1.376 0.318
P6 1.163 -1.435 0.660
O7 2.020 -1.625 -0.504
O8 1.210 -2.538 1.777
O9 1.464 -0.162 1.545
H10 0.395 2.622 -1.142
H11 0.943 1.077 -2.007
H12 -1.349 2.506 0.544
H13 -1.428 0.937 1.362
H14 -2.585 1.322 0.099
H15 -1.798 -0.899 -1.037
H16 -0.144 -0.947 -1.695
H17 1.621 -3.340 1.446
H18 1.510 0.630 0.999

NCC(=O)Br

Double bond: C3=O4

atom x y z
N1 -0.930 0.772 0.796
C2 0.328 0.191 0.410
C3 0.291 -0.647 -0.854
O4 -0.637 -0.866 -1.550
Br5 2.062 -1.402 -1.264
H6 -1.282 1.381 0.071
H7 -1.627 0.054 0.937
H8 0.716 -0.450 1.202
H9 1.078 0.966 0.251

CN(C)/C=C\CP(C)C

Double bond: C4=C5

atom x y z
C1 2.142 0.310 1.473
N2 0.711 0.560 1.590
C3 0.430 1.430 2.718
C4 -0.054 -0.630 1.645
C5 -0.299 -1.419 0.594
C6 0.105 -1.124 -0.813
P7 -1.383 -1.050 -1.914
C8 -0.548 -0.517 -3.463
C9 -2.051 0.570 -1.368
H10 2.661 1.259 1.340
H11 2.342 -0.318 0.609
H12 2.549 -0.188 2.365
H13 -0.633 1.663 2.746
H14 0.982 2.361 2.604
H15 0.714 0.975 3.679
H16 -0.448 -0.905 2.622
H17 -0.871 -2.322 0.768
H18 0.645 -0.178 -0.871
H19 0.750 -1.915 -1.208
H20 0.096 0.349 -3.298
H21 0.053 -1.337 -3.855
H22 -1.297 -0.264 -4.210
H23 -2.889 0.852 -2.005
H24 -2.417 0.481 -0.346
H25 -1.292 1.352 -1.402

O=[N+]([O-])/C=C\c1ccccc1

Double bonds: O1=N2, C4=C5
Aromatic bonds: C6:C7, C6:C11, C7:C8, C8:C9, C9:C10, C10:C11

atom x y z
O1 -0.415 3.973 0.903
N2 0.078 2.911 0.537
O3 0.338 2.618 -0.619
C4 0.389 1.972 1.602
C5 0.425 0.642 1.488
C6 0.121 -0.260 0.372
C7 -0.880 -0.010 -0.570
C8 -1.138 -0.930 -1.576
C9 -0.400 -2.106 -1.661
C10 0.586 -2.372 -0.719
C11 0.832 -1.461 0.299
H12 0.570 2.488 2.530
H13 0.724 0.144 2.404
H14 -1.463 0.896 -0.515
H15 -1.918 -0.727 -2.295
H16 -0.600 -2.816 -2.451
H17 1.157 -3.288 -0.772
H18 1.591 -1.674 1.041

C#C/C=C/N(C)CC(C)(C)C

Double bond: C3=C4
Triple bond: C1#C2

atom x y z
C1 -1.713 3.353 3.437
C2 -1.444 2.255 3.004
C3 -1.116 0.964 2.514
C4 -1.103 0.706 1.184
N5 -0.835 -0.491 0.599
C6 -0.590 -1.637 1.438
C7 -0.702 -0.586 -0.838
C8 0.703 -0.342 -1.417
C9 0.603 -0.518 -2.930
C10 1.702 -1.348 -0.852
C11 1.168 1.074 -1.094
H12 -1.947 4.319 3.809
H13 -0.871 0.200 3.238
H14 -1.331 1.506 0.492
H15 -0.506 -2.525 0.818
H16 0.330 -1.533 2.022
H17 -1.418 -1.771 2.139
H18 -1.389 0.137 -1.287
H19 -1.041 -1.580 -1.144
H20 1.569 -0.331 -3.399
H21 -0.120 0.177 -3.360
H22 0.294 -1.532 -3.188
H23 1.820 -1.224 0.224
H24 2.680 -1.203 -1.312
H25 1.385 -2.374 -1.048
H26 0.477 1.816 -1.499
H27 2.150 1.256 -1.532
H28 1.245 1.233 -0.020